# Calculated conformers (isolated molecules, atoms numbered as in the SMILES, hydrogens last, machine-learned potential, ±0.1 kcal/mol)

## CN[C@@H]1C[C@@H]2[C@@H]1NC[C@@]2(/N=C/c1ccccc1)S(N)(=O)=O

conformer: shape | energy above the lowest (kcal/mol)
1: C1-N2-C3-C4 178°; C8-C9-N10-C11 -162°; N10-C11-C12-C13 178°; C8-C9-S18-N19 -63°; C9-S18-N19-H40 -97° | 0.00
2: C1-N2-C3-C4 -80°; C8-C9-N10-C11 -161°; N10-C11-C12-C13 175°; C8-C9-S18-N19 -68°; C9-S18-N19-H40 70° | 0.23
3: C1-N2-C3-C4 -80°; C8-C9-N10-C11 49°; N10-C11-C12-C13 4°; C8-C9-S18-N19 177°; C9-S18-N19-H40 60° | 0.51
4: C1-N2-C3-C4 171°; C8-C9-N10-C11 48°; N10-C11-C12-C13 3°; C8-C9-S18-N19 178°; C9-S18-N19-H40 60° | 0.74
5: C1-N2-C3-C4 178°; C8-C9-N10-C11 52°; N10-C11-C12-C13 -177°; C8-C9-S18-N19 175°; C9-S18-N19-H40 -124° | 0.79

## CN[C@@H]1C[C@@H]2C[C@@H](B(O)O)C[C@H](Br)[C@H]2C1

1: C1-N2-C3-C4 -165°; C6-C7-B8-O9 -39°; C7-B8-O9-H27 2°; C7-B8-O10-H28 177°; C4 on C5 equatorial; B8 on C7 axial; Br13 on C12 equatorial; C15 on C14 equatorial | 0.00
2: C1-N2-C3-C4 -69°; C6-C7-B8-O9 -35°; C7-B8-O9-H27 -177°; C7-B8-O10-H28 177°; C4 on C5 equatorial; B8 on C7 axial; Br13 on C12 equatorial; C15 on C14 equatorial | 2.27
3: C1-N2-C3-C4 -174°; C6-C7-B8-O9 146°; C7-B8-O9-H27 177°; C7-B8-O10-H28 -177°; C4 on C5 equatorial; B8 on C7 axial; Br13 on C12 equatorial; C15 on C14 equatorial | 2.82

## CN[C@@H]1C[C@@H]2C[C@H](B(O)O)C[C@@H](Br)[C@H]2C1

1: C1-N2-C3-C4 -70°; C6-C7-B8-O9 -106°; C7-B8-O9-H27 178°; C7-B8-O10-H28 3°; C4 on C5 equatorial; B8 on C7 equatorial; Br13 on C12 axial; C15 on C14 equatorial | 0.00
2: C1-N2-C3-C4 -165°; C6-C7-B8-O9 76°; C7-B8-O9-H27 3°; C7-B8-O10-H28 178°; C4 on C5 equatorial; B8 on C7 equatorial; Br13 on C12 axial; C15 on C14 equatorial | 0.05
3: C1-N2-C3-C4 -70°; C6-C7-B8-O9 -7°; C7-B8-O9-H27 1°; C7-B8-O10-H28 -2°; C4 on C5 equatorial; B8 on C7 equatorial; Br13 on C12 axial; C15 on C14 equatorial | 2.03
4: C1-N2-C3-C4 -71°; C6-C7-B8-O9 175°; C7-B8-O9-H27 -2°; C7-B8-O10-H28 0°; C4 on C5 equatorial; B8 on C7 equatorial; Br13 on C12 axial; C15 on C14 equatorial | 2.06
5: C1-N2-C3-C4 -71°; C6-C7-B8-O9 40°; C7-B8-O9-H27 178°; C7-B8-O10-H28 -179°; C4 on C5 equatorial; B8 on C7 equatorial; Br13 on C12 axial; C15 on C14 equatorial | 2.57